Isomers (calculated, gas phase, 298.15 K, machine-learned potential, ±0.9 kJ/mol):

**C6H8F2N2O**

isomer: enthalpy above the lowest of these (kJ/mol)
- CC(=O)N/C=C\C=N\C(F)F: 0.0
- CC(=O)N/C=C/C=N\C(F)F: 30.4
- CC(=O)N/C=C/C=N/C(F)F: 16.0
- CC(=O)N/C=C\C=N/C(F)F: 40.0

**C7H10O3**

- CC(=O)O/C=C(\C)C(C)=O: 0.0
- CC(=O)O/C=C(/C)C(C)=O: 10.8